## Calculated reaction enthalpies from bond strengths (isolated molecules, 298.15 K, bond dissociation enthalpies in kcal/mol, ±0.5 kcal/mol)

CCC1COC(N)C1 + chlorine, ClCl -> CCC1CC(N)OC1Cl + hydrogen chloride, Cl
Broken: C-H in CCC1COC(N)C1 93.1, Cl-Cl in chlorine, ClCl 57.8
Formed: C-Cl in CCC1CC(N)OC1Cl 84.7, H-Cl in hydrogen chloride, Cl 103.0
ΔH = 150.9 - 187.7 = -36.8 kcal/mol

FC(F)C1=CCC1 + methane, C -> CC1C=C(C(F)F)C1 + hydrogen, [H][H]
Broken: C-H in FC(F)C1=CCC1 91.2, C-H in methane, C 104.7
Formed: C-C in CC1C=C(C(F)F)C1 81.4, H-H in hydrogen, [H][H] 104.1
ΔH = 195.9 - 185.5 = 10.4 kcal/mol